Computed heats of reaction (gas phase, 298.15 K, from a machine-learned potential, ±3 kJ/mol)

reaction	heat of reaction (kJ/mol)	Gibbs energy of reaction (kJ/mol)
CSc1nc(Br)c[nH]1 + Cl = CSc1nc(Cl)c[nH]1 + Br	4.0	4.0
C=Cc1ccc(CN)[nH]1 + ClCl = C=Cc1[nH]c(CN)cc1Cl + Cl	-118.3	-116.5
C=CCNC(=O)c1cccc(C#N)c1 + ClCl = C=CC(Cl)NC(=O)c1cccc(C#N)c1 + Cl	-124.5	-120.6
CC(=O)OCC#N + O = CC(=O)O + N#CCO	9.5	4.4
N#Cc1ccc2ccc(C=O)nc2c1 + C = C=O + Cc1ccc2ccc(C#N)cc2n1	39.7	31.8
CC(C)CCCCCC=O + OO = CC(C)CCCCCC(=O)O + O	-372.6	-369.6